Computed tautomers (gas phase, 298.15 K, machine-learned potential, ±0.5 kcal/mol):

tautomer A	tautomer B	ΔH (A to B) (kcal/mol)	ΔG (A to B) (kcal/mol)	B at equilibrium (%)
CC(O)CC(O)=CS(C)(=O)=O	CC(O)CC(=O)CS(C)(=O)=O	-5.5	-6.2	>99
CC(O)C=C(O)CS(C)(=O)=O	CC(O)CC(=O)CS(C)(=O)=O	-9.4	-9.3	>99
CC(O)C=C(O)C=[N+]([O-])O	CC(O)CC(=O)C[N+](=O)[O-]	-15.0	-15.1	>99
CC(O)CC(O)=C=[N+]([O-])O	CC(O)CC(=O)C[N+](=O)[O-]	-45.7	-45.4	>99
CC(O)CC(O)=C[N+](=O)[O-]	CC(O)CC(=O)C[N+](=O)[O-]	-0.4	-1.7	94
CC(O)C=C(O)C[N+](=O)[O-]	CC(O)CC(=O)C[N+](=O)[O-]	-8.2	-8.4	>99
CC=C(O)CC(O)C(C)C	CCC(=O)CC(O)C(C)C	-10.9	-11.5	>99
CCC(O)=CC(O)C(C)C	CCC(=O)CC(O)C(C)C	-10.2	-10.7	>99
CCC(O)C=C(O)Cc1ccc(C)cc1	CCC(O)CC(=O)Cc1ccc(C)cc1	-10.8	-10.9	>99
CCC(O)CC(O)=Cc1ccc(C)cc1	CCC(O)CC(=O)Cc1ccc(C)cc1	-8.0	-8.4	>99
CCC(O)C=C(C)O	CCC(O)CC(C)=O	-10.3	-11.1	>99
C=C(O)CC(O)CC	CCC(O)CC(C)=O	-13.0	-13.7	>99
CCCC(O)=CC(O)C(C)(C)C	CCCC(=O)CC(O)C(C)(C)C	-9.9	-10.1	>99
CCC=C(O)CC(O)C(C)(C)C	CCCC(=O)CC(O)C(C)(C)C	-11.0	-11.1	>99
CCC=C(O)CC(O)c1ccc([N+](=O)[O-])cc1	CCCC(=O)CC(O)c1ccc([N+](=O)[O-])cc1	-11.4	-11.7	>99
CCCC(O)=CC(O)c1ccc([N+](=O)[O-])cc1	CCCC(=O)CC(O)c1ccc([N+](=O)[O-])cc1	-12.0	-12.4	>99
CN(C)CC(O)=CC(O)O	CN(C)CC(=O)CC(O)O	-10.4	-9.8	>99
CN(C)C=C(O)CC(O)O	CN(C)CC(=O)CC(O)O	-6.6	-6.1	>99
COC(=O)C(O)CC(=O)CC=C(C)O	COC(=O)C(O)CC(=O)CCC(C)=O	-13.6	-13.4	>99
C=C(O)CC=C(O)C=C(O)C(O)OC	COC(=O)C(O)CC(=O)CCC(C)=O	-43.4	-44.4	>99
C=C(O)CCC(O)=CC(O)=C(O)OC	COC(=O)C(O)CC(=O)CCC(C)=O	-45.1	-45.4	>99
C=C(O)CC=C(O)CC(=O)C(O)OC	COC(=O)C(O)CC(=O)CCC(C)=O	-38.6	-39.3	>99
COC(=O)C(O)CC(O)=CS	COC(=O)C(O)CC(=O)CS	-6.2	-6.8	>99
COC(=O)C(O)CC(O)C=S	COC(=O)C(O)CC(=O)CS	-12.2	-12.9	>99
COC(O)C(O)=CC(=O)CS	COC(=O)C(O)CC(=O)CS	-15.9	-16.0	>99
COC(O)C(O)=CC(O)C=S	COC(=O)C(O)CC(=O)CS	-37.3	-38.0	>99
COC(O)=CC(O)=CC(O)c1ccccc1	COC(=O)CC(=O)CC(O)c1ccccc1	-26.9	-27.7	>99
COC(O)=CC(=O)CC(O)c1ccccc1	COC(=O)CC(=O)CC(O)c1ccccc1	-4.3	-5.5	>99
COC(=O)CC(O)=CC(O)c1ccccc1	COC(=O)CC(=O)CC(O)c1ccccc1	-8.4	-8.9	>99
COC(=O)C=C(O)CC(O)c1ccccc1	COC(=O)CC(=O)CC(O)c1ccccc1	1.8	0.2	42
COCC(O)=CC(N)O	COCC(=O)CC(N)O	-8.3	-8.8	>99
COC=C(O)CC(N)O	COCC(=O)CC(N)O	-7.8	-8.1	>99